Calculated geometry (gas phase, Å, at the energy minimum)

25
C9H9F3N2OS
C 0.2852 -0.5741 0.7609
N 2.6878 2.3933 -1.4479
H -1.4841 -4.1610 1.6401
F 1.0977 4.0183 -1.4998
C -0.0595 0.2508 -0.2974
C -0.5826 -1.5806 1.1752
C -2.1641 -0.8993 -0.5134
C -1.8105 -1.7445 0.5387
C 2.0920 1.1981 -1.0391
H -3.2207 -4.2669 2.0037
F 2.2142 3.7978 0.3108
H -3.1199 -1.0398 -0.9959
C -2.3778 -3.5920 1.9012
H 3.6770 2.2916 -1.6090
C -1.2883 0.0856 -0.9332
F 3.1931 4.5519 -1.4533
H -0.2897 -2.2195 1.9932
H 1.2343 -0.4439 1.2575
O -2.7271 -2.6901 0.8684
H -2.2136 -3.0692 2.8448
S 2.9988 -0.1787 -1.0308
H -1.5533 0.7248 -1.7649
H 0.3208 2.1682 -0.9649
C 2.3033 3.6714 -1.0179
N 0.7866 1.3077 -0.7269

Structure: COc1ccc(NC(=S)NC(F)(F)F)cc1